Computed conformers (isolated molecules, atoms numbered as in the SMILES, hydrogens last, ±0.1 kcal/mol)

NC(=O)COC(=O)NCCc1ccccc1

{"conformer": "1", "shape": "H17-N1-C2-O3 -3°; N1-C2-C4-O5 58°; C2-C4-O5-C6 -87°; C4-O5-C6-O7 4°; O5-C6-N8-C9 172°; hydrogen bond N1-H···O7 2.03 Å", "delta_e_kcal_per_mol": 0.00}
{"conformer": "2", "shape": "H17-N1-C2-O3 -169°; N1-C2-C4-O5 55°; C2-C4-O5-C6 -90°; C4-O5-C6-O7 12°; O5-C6-N8-C9 18°; hydrogen bond N1-H···O7 2.01 Å", "delta_e_kcal_per_mol": 0.67}
{"conformer": "3", "shape": "H17-N1-C2-O3 168°; N1-C2-C4-O5 -56°; C2-C4-O5-C6 87°; C4-O5-C6-O7 -5°; O5-C6-N8-C9 -177°; hydrogen bond N1-H···O7 2.03 Å", "delta_e_kcal_per_mol": 0.70}
{"conformer": "4", "shape": "H17-N1-C2-O3 -179°; N1-C2-C4-O5 -5°; C2-C4-O5-C6 173°; C4-O5-C6-O7 -1°; O5-C6-N8-C9 -171°", "delta_e_kcal_per_mol": 1.50}
{"conformer": "5", "shape": "H17-N1-C2-O3 179°; N1-C2-C4-O5 8°; C2-C4-O5-C6 -171°; C4-O5-C6-O7 1°; O5-C6-N8-C9 173°", "delta_e_kcal_per_mol": 1.74}

CC(=O)OCC#CCc1ccccc1

{"conformer": "1", "shape": "C1-C2-O4-C5 175°; C2-O4-C5-C6 -73°; C7-C8-C9-C10 20°", "delta_e_kcal_per_mol": 0.00}
{"conformer": "2", "shape": "C1-C2-O4-C5 179°; C2-O4-C5-C6 180°; C7-C8-C9-C10 -89°", "delta_e_kcal_per_mol": 1.42}
{"conformer": "3", "shape": "C1-C2-O4-C5 -179°; C2-O4-C5-C6 -179°; C7-C8-C9-C10 -91°", "delta_e_kcal_per_mol": 1.44}
{"conformer": "4", "shape": "C1-C2-O4-C5 -180°; C2-O4-C5-C6 180°; C7-C8-C9-C10 90°", "delta_e_kcal_per_mol": 1.46}
{"conformer": "5", "shape": "C1-C2-O4-C5 180°; C2-O4-C5-C6 179°; C7-C8-C9-C10 96°", "delta_e_kcal_per_mol": 1.49}

CP(C)COCOCN

{"conformer": "1", "shape": "C1-P2-C4-O5 -50°; P2-C4-O5-C6 -176°; C4-O5-C6-O7 67°; O5-C6-O7-C8 67°; C6-O7-C8-N9 175°", "delta_e_kcal_per_mol": 0.00}
{"conformer": "2", "shape": "C1-P2-C4-O5 -48°; P2-C4-O5-C6 -176°; C4-O5-C6-O7 -177°; O5-C6-O7-C8 -65°; C6-O7-C8-N9 90°", "delta_e_kcal_per_mol": 1.83}
{"conformer": "3", "shape": "C1-P2-C4-O5 -49°; P2-C4-O5-C6 -178°; C4-O5-C6-O7 -176°; O5-C6-O7-C8 -68°; C6-O7-C8-N9 -170°", "delta_e_kcal_per_mol": 2.41}
{"conformer": "4", "shape": "C1-P2-C4-O5 51°; P2-C4-O5-C6 178°; C4-O5-C6-O7 68°; O5-C6-O7-C8 -178°; C6-O7-C8-N9 178°", "delta_e_kcal_per_mol": 3.08}
{"conformer": "5", "shape": "C1-P2-C4-O5 174°; P2-C4-O5-C6 -178°; C4-O5-C6-O7 177°; O5-C6-O7-C8 -64°; C6-O7-C8-N9 91°", "delta_e_kcal_per_mol": 3.09}